# Tautomeric equilibria, calculated (gas phase, 298.15 K, from a machine-learned potential, ±3 kJ/mol)

tautomer A: tautomer B; ΔH (A to B) (kJ/mol); ΔG (A to B) (kJ/mol)
- CSCC(O)=Cc1ccc([N+](=O)[O-])cc1: CSCC(=O)Cc1ccc([N+](=O)[O-])cc1; -20.1; -21.7
- CSCC(O)=Cc1ccc([N+](=O)[O-])cc1: CSC=C(O)Cc1ccc([N+](=O)[O-])cc1; 21.8; 19.8
- CC(=O)OCC(N)(C#N)Oc1ccccc1: C=C(O)OCC(N)(C#N)Oc1ccccc1; 111.2; 112.6
- NCC=NOC(=O)CC(=O)O: NCC=NOC(O)=CC(=O)O; 24.3; 27.8
- NCC=NOC(=O)CC(=O)O: NCC=NOC(=O)C=C(O)O; 30.6; 33.4